## Calculated molecules in contact (isolated molecules, best geometry found, against the relaxed molecules far apart, machine-learned potential, ±0.4 kJ/mol)

pair: interaction energy (kJ/mol) | closest contact
- CSSCS with C#N: -18.7 | H···N 2.69 Å
- CS(C)(=O)=O with NO: -36.8 | O···H 1.87 Å

14
CSSCS and C#N, interaction energy -18.7 kJ/mol
C -1.6625 -1.5453 -0.6786
S -2.0953 -0.6167 0.8121
S -0.9298 1.0397 0.6495
C 0.6359 0.4779 1.3735
S 1.8315 1.8245 1.2920
H -0.6070 -1.8015 -0.6867
H -2.2588 -2.4560 -0.6490
H -1.9151 -0.9707 -1.5648
H 1.0547 -0.3301 0.7771
H 0.4766 0.1449 2.3943
H 1.1482 2.6729 2.0697
C 1.4371 0.5484 -1.9403
N 1.6131 -0.5876 -1.8452
H 1.2715 1.5996 -2.0037

16
CS(C)(=O)=O and NO, interaction energy -36.8 kJ/mol
C 0.0992 1.2961 -1.0947
S 1.1106 -0.1391 -0.9401
C -0.0453 -1.4677 -0.9906
O 1.9704 -0.2272 -2.0813
O 1.6976 -0.1176 0.3765
H -0.3792 1.2913 -2.0699
H 0.7730 2.1450 -1.0067
H -0.6257 1.2918 -0.2849
H -0.7466 -1.3367 -0.1703
H 0.5401 -2.3753 -0.8640
H -0.5402 -1.4696 -1.9578
N -1.1995 0.0885 1.9512
O 0.0232 0.5207 2.5657
H -1.5206 -0.6733 2.5408
H -1.8413 0.8519 2.1388
H 0.6843 0.3212 1.8874